# Proton affinities, calculated (isolated molecules, 298.15 K, machine-learned potential, ±2 kJ/mol)

## O=C=CC=CCc1ccccc1

ion formed,atom,proton affinity (kJ/mol)
[OH+]=C=CC=CCc1ccccc1,O,739.1

## O=C=CC=CF

ion formed,atom,proton affinity (kJ/mol)
[OH+]=C=CC=CF,O,675.7